## Enthalpies of homolysis (calculated, gas phase, 298.15 K, some bonds left out, machine-learned potential, ±0.5 kcal/mol)

### C=Cc1ccc(N(C)C)cn1

bond: radicals formed | enthalpy of homolysis (kcal/mol)
C-C: [CH]=C + CN(C)c1cc[c]nc1 | 113.5
C-N: C=Cc1cc[c]cn1 + C[N]C | 95.2
C-N: C=Cc1ccc([N]C)cn1 + [CH3] | 68.0
C-H: [CH]=Cc1ccc(N(C)C)cn1 + [H] | 112.3
C-H: C=[C]c1ccc(N(C)C)cn1 + [H] | 105.6
C-H: C=Cc1[c]cc(N(C)C)cn1 + [H] | 112.2
C-H: C=Cc1c[c]c(N(C)C)cn1 + [H] | 110.9
C-H: [CH2]N(C)c1ccc(C=C)nc1 + [H] | 90.3
C-H: C=Cc1ccc(N(C)C)[c]n1 + [H] | 103.7

### Nc1ccc(C=O)nc1

C-N: [NH2] + O=Cc1cc[c]cn1 | 106.3
C-C: Nc1cc[c]nc1 + [CH]=O | 96.7
N-H: [NH]c1ccc(C=O)nc1 + [H] | 92.5
C-H: Nc1[c]cc(C=O)nc1 + [H] | 112.8
C-H: Nc1c[c]c(C=O)nc1 + [H] | 114.7
C-H: Nc1ccc([C]=O)nc1 + [H] | 93.0
C-H: Nc1[c]nc(C=O)cc1 + [H] | 107.0

### CC(C)[SiH2]OCS

C-C: [CH3] + C[CH][SiH2]OCS | 84.8
C-Si: C[CH]C + [SiH2]OCS | 84.5
O-Si: CC(C)[SiH2] + [O]CS | 113.5
C-O: CC(C)[SiH2][O] + [CH2]S | 88.6
C-S: [CH2]O[SiH2]C(C)C + [SH] | 71.2
C-H: [CH2]C(C)[SiH2]OCS + [H] | 98.7
C-H: C[C](C)[SiH2]OCS + [H] | 92.2
Si-H: CC(C)[SiH]OCS + [H] | 92.4
C-H: CC(C)[SiH2]O[CH]S + [H] | 92.1
S-H: CC(C)[SiH2]OC[S] + [H] | 85.6

### NCCOCc1ccccc1

C-N: [NH2] + [CH2]COCc1ccccc1 | 87.0
C-C: [CH2]N + [CH2]OCc1ccccc1 | 80.8
C-O: [CH2]CN + [O]Cc1ccccc1 | 87.2
C-O: NCC[O] + [CH2]c1ccccc1 | 73.2
C-C: [CH2]OCCN + [c]1ccccc1 | 99.2
N-H: [NH]CCOCc1ccccc1 + [H] | 100.5
C-H: N[CH]COCc1ccccc1 + [H] | 91.9
C-H: NC[CH]OCc1ccccc1 + [H] | 95.6
C-H: NCCO[CH]c1ccccc1 + [H] | 83.8
C-H: NCCOCc1[c]cccc1 + [H] | 112.4
C-H: NCCOCc1c[c]ccc1 + [H] | 112.5
C-H: NCCOCc1cc[c]cc1 + [H] | 112.9

### CC(S)CCN(C)C

C-C: [CH3] + CN(C)CC[CH]S | 83.3
C-S: C[CH]CCN(C)C + [SH] | 74.6
C-C: C[CH]S + [CH2]CN(C)C | 83.7
C-C: [CH2]C(C)S + [CH2]N(C)C | 80.7
C-N: [CH2]CC(C)S + C[N]C | 79.9
C-N: C[N]CCC(C)S + [CH3] | 77.6
C-H: [CH2]C(S)CCN(C)C + [H] | 100.5
C-H: C[C](S)CCN(C)C + [H] | 93.7
S-H: CC([S])CCN(C)C + [H] | 84.1
C-H: CC(S)[CH]CN(C)C + [H] | 97.4
C-H: CC(S)C[CH]N(C)C + [H] | 92.2
C-H: [CH2]N(C)CCC(C)S + [H] | 92.2

### COc1cnccc1Cl

C-O: [CH3] + [O]c1cnccc1Cl | 64.8
C-O: C[O] + Clc1[c]cncc1 | 101.7
C-Cl: COc1[c]ccnc1 + [Cl] | 94.5
C-H: [CH2]Oc1cnccc1Cl + [H] | 98.4
C-H: COc1[c]nccc1Cl + [H] | 105.6
C-H: COc1cn[c]cc1Cl + [H] | 108.3
C-H: COc1cnc[c]c1Cl + [H] | 114.4

### CC(C)C1CCCC(Cl)N1

C-C: [CH3] + C[CH]C1CCCC(Cl)N1 | 87.6
C-C: C[CH]C + ClC1CCC[CH]N1 | 82.2
C-Cl: CC(C)C1CCC[CH]N1 + [Cl] | 83.8
C-H: [CH2]C(C)C1CCCC(Cl)N1 + [H] | 101.4
C-H: C[C](C)C1CCCC(Cl)N1 + [H] | 96.2
C-H: CC(C)[C]1CCCC(Cl)N1 + [H] | 92.6
C-H: CC(C)C1[CH]CCC(Cl)N1 + [H] | 99.8
C-H: CC(C)C1C[CH]CC(Cl)N1 + [H] | 99.6
C-H: CC(C)C1CCC[C](Cl)N1 + [H] | 94.8
N-H: CC(C)C1CCCC(Cl)[N]1 + [H] | 99.1